Computed torsional energies (gas phase, the rest relaxed at each angle, atoms numbered as in the SMILES, hydrogens last, ±0.4 kJ/mol)

F[N@@]1C[C@@H]1CCl

C3-C4-C5-Cl6 angle (degrees)	torsional energy (kJ/mol)
-120	11
-60	15
0	7
60	3
120	7
180	6

C[S@@](=O)CCF

C1-S2-C4-C5 angle (degrees)	torsional energy (kJ/mol)
-120	12
-60	4
0	22
60	8
120	13
180	0

O=C1NC(=O)[C@@H](c2ccc([N+](=O)[O-])cc2)N1

C9-C10-N11-O12 angle (degrees)	torsional energy (kJ/mol)
-120	15
-60	15
0	0
60	15
120	15
180	0

CC#C[C@@H]1O[C@@H]1c1ccco1

O5-C6-C7-C8 angle (degrees)	torsional energy (kJ/mol)
-120	8
-60	4
0	1
60	12
120	8
180	9

O=Cc1ncccc1Cl

O1-C2-C3-N4 angle (degrees)	torsional energy (kJ/mol)
-120	12
-60	16
0	9
60	16
120	12
180	0